Geometry, calculated (gas phase, Å, at the energy minimum)

37
C10H22BNO3
H -0.082 -0.966 2.863
C -0.182 -0.565 0.639
H 1.469 0.537 -0.121
H -2.717 -0.642 3.406
H 0.529 -1.894 -1.695
H 3.105 -1.334 -0.077
H -2.528 -1.466 1.861
H -1.490 2.469 -0.047
H -1.169 3.275 3.794
H -3.658 -0.126 2.006
C -0.158 -0.165 2.129
H 0.777 -0.253 -4.329
H 2.303 0.464 -2.488
N -0.762 1.766 -0.017
C -1.559 0.480 1.952
H 1.326 -1.914 -4.128
O 2.719 -0.700 -4.911
H -0.374 1.706 -0.949
H -3.475 2.255 1.653
C -1.305 0.480 0.408
C -2.678 -0.491 2.326
H 0.605 0.585 2.334
O -2.861 2.694 2.241
B -1.783 1.908 2.576
H -2.150 0.136 -0.201
H 2.846 -1.197 -2.307
C 1.627 -0.873 -4.022
H -0.609 -1.566 0.530
H 2.314 -1.168 1.486
H 3.009 0.212 -4.852
C 1.097 -0.491 -0.173
H -0.050 -0.270 -1.985
H 1.820 -2.453 0.383
O -0.909 2.402 3.491
C 0.818 -0.839 -1.636
C 2.148 -1.413 0.437
C 1.988 -0.582 -2.577

Structure: C[C@@H](CCCO)[C@H]1C[C@@](C)(B(O)O)[C@H]1N

11
C4H3NO2S
C 0.797 -2.044 -0.674
O 0.885 -0.072 1.269
S -0.570 2.563 1.490
H -1.077 -1.115 -0.902
C -0.717 1.383 0.205
N 1.443 -2.995 -0.566
O -1.443 1.511 -0.750
H 0.331 1.837 2.167
H 0.223 -0.330 -1.750
C 0.153 0.112 0.335
C -0.023 -0.849 -0.824

Structure: N#CCC(=O)C(=O)S

24
C7H13NO3
H -3.517 1.134 -2.142
H 2.950 -0.445 1.786
O 1.170 -1.088 1.075
H 1.538 0.390 2.474
C 1.933 -0.575 2.145
C -1.259 -0.489 -0.640
H 2.247 2.222 -1.073
H -0.572 -0.416 1.950
H -0.209 -2.138 2.187
H -2.533 2.071 -1.019
C -0.169 -1.313 1.468
C 0.538 1.014 -0.723
H 2.527 0.464 -1.126
O -0.101 -0.034 -1.303
H -1.963 -2.053 0.560
H -0.472 -2.437 -0.322
H -1.765 1.280 -2.404
H 1.724 1.251 -2.480
H 1.938 -1.267 2.992
O 0.090 1.624 0.210
C 1.846 1.269 -1.400
N -2.396 0.015 -0.806
C -0.998 -1.666 0.243
C -2.548 1.184 -1.651

Structure: C/N=C(/CCOC)OC(C)=O

20
C5H10N2O3
C -0.037 -0.641 -0.602
H 0.264 1.409 -1.235
H -2.418 -0.456 1.720
H 1.491 2.188 0.766
C 0.049 -1.151 -2.041
C -1.441 -0.493 -0.046
H -0.157 1.706 1.133
H 1.416 0.801 2.718
H -0.676 -0.623 1.830
O -2.419 -0.264 -0.757
H 1.731 0.492 -0.932
N -1.529 -0.632 1.286
C 0.729 0.697 -0.551
O 1.078 -1.621 -2.449
N 1.243 0.343 1.833
C 0.819 1.328 0.830
H 0.503 -1.366 0.004
H 2.123 -0.076 1.555
O -1.021 -0.996 -2.812
H -1.751 -0.646 -2.249

Structure: NCC[C@@H](C(N)=O)C(=O)O

17
C6H10O
H -0.887 0.910 -2.433
H 0.632 2.244 2.378
C 0.477 0.325 1.527
H 0.990 -2.261 1.342
H 1.171 -0.102 2.243
H -1.554 -0.940 -0.947
H -0.498 2.111 0.928
C -0.982 -0.108 -0.538
O 0.639 -0.391 -2.339
C 0.186 1.628 1.612
H -1.691 0.616 -0.134
C -0.068 -0.613 0.543
C 0.301 -1.904 0.587
C -0.198 0.539 -1.678
H 0.386 1.384 -1.303
H -0.091 -2.624 -0.117
H 1.186 -0.813 -1.670

Structure: C=CC(=C)CCO